Reaction energies (calculated, isolated molecules, 298.15 K, machine-learned potential, ±3 kJ/mol)

| reaction | type | ΔH (kJ/mol) | ΔG (kJ/mol) |
| --- | --- | --- | --- |
| CC(N=[N+]=[N-])c1ccncc1 + chlorine (ClCl) = CC(N=[N+]=[N-])c1ccnc(Cl)c1 + hydrogen chloride (Cl) | chlorination of the aromatic ring | -127.9 | -125.0 |
| CC(=O)Oc1cnc(-c2ccccc2)nc1 + nitric acid (O[N+](=O)[O-]) = CC(=O)Oc1cnc(-c2ccc([N+](=O)[O-])cc2)nc1 + water (O) | nitration of the aromatic ring with nitric acid | -128.3 | -121.6 |
| C[N+](C)([O-])CCS(C)(=O)=O + chlorine (ClCl) = C[N+]([O-])(CCl)CCS(C)(=O)=O + hydrogen chloride (Cl) | chlorination of a saturated carbon | -117.2 | -114.2 |
| Cc1cnc(C(F)(F)F)nc1 + chlorine (ClCl) = FC(F)(F)c1ncc(CCl)cn1 + hydrogen chloride (Cl) | chlorination of a saturated carbon | -104.9 | -100.8 |
| O=C(Cc1ccncc1)OO + methane (C) = CCc1ccncc1 + performic acid (O=COO) | exchange of groups with methane | 35.5 | 25.9 |
| Cc1ncnc2ccc(Cl)cc12 + chlorine (ClCl) = Cc1nc(Cl)nc2ccc(Cl)cc12 + hydrogen chloride (Cl) | chlorination of the aromatic ring | -126.0 | -123.8 |